## Dissociation curves, calculated (isolated molecules, molecules kept rigid in the shapes that they have in contact, zero with the same shapes far apart, ±0.4 kJ/mol)

### O=C[O-] and CC(C)C, O···C

distance (Å)  energy (kJ/mol)
2.97          -21
3.17          -32
3.37          -34
3.57          -33
3.77          -30
4.07          -24
4.37          -19
4.87          -13
5.37          -9
6.37          -4
7.37          -2
9.37          -1

### FC1=CCC1 and N, C···N

distance (Å)  energy (kJ/mol)
3.04          -5
3.24          -10
3.44          -11
3.64          -11
3.84          -9
4.14          -7
4.44          -5
4.94          -3
5.44          -2
6.44          -1
7.44          0
9.44          0

### Br[C@@H]1CCN=N1 and Oc1ccccc1, N···O

distance (Å)  energy (kJ/mol)
2.53          -18
2.73          -33
2.93          -36
3.13          -34
3.33          -30
3.63          -24
3.93          -18
4.43          -12
4.93          -7
5.93          -3
6.93          -2
8.93          -1

### CF and OCCO, F···H

distance (Å)  energy (kJ/mol)
1.61          -8
1.81          -21
2.01          -23
2.21          -22
2.41          -19
2.71          -15
3.01          -11
3.51          -7
4.01          -5
5.01          -2
6.01          -1
8.01          -1